Deprotonation enthalpies, calculated (isolated molecules, 298.15 K, ±2 kJ/mol)

**CNC(C)(C)c1c(Cl)oc([N+](=O)[O-])c1N**

ion formed: atom; deprotonation enthalpy (kJ/mol)
- CNC(C)(C)c1c(Cl)oc([N+](=O)[O-])c1[NH-]: N; 1422

**O=S(=O)(NCO)c1cccc(CO)c1**

- O=S(=O)([N-]CO)c1cccc(CO)c1: N; 1405
- O=S(=O)(NCO)c1cccc(C[O-])c1: O; 1500